Bonds broken and formed (computed, gas phase, 298.15 K, bond dissociation enthalpies in kJ/mol, ±2 kJ/mol):

COc1cc(C=NO)cnn1 + ClCl → Cl + COc1nncc(C=NO)c1Cl: ΔH -111.0 kJ/mol
  broken: H-C in COc1cc(C=NO)cnn1 473.9, Cl-Cl in ClCl 242.0
  formed: H-Cl in Cl 431.1, C-Cl in COc1nncc(C=NO)c1Cl 395.8